Bond strengths, computed (gas phase, 298.15 K, machine-learned potential, ±0.02 eV)

CCCC=C=CC1CC1:

bond	radicals formed	bond dissociation enthalpy (eV)
C-H	CCCC=C=CC1[CH]C1 + [H] (hydrogen atom)	4.736
C-H	[CH2]CCC=C=CC1CC1 + [H] (hydrogen atom)	4.401
C-H	C[CH]CC=C=CC1CC1 + [H] (hydrogen atom)	4.299
C-H	CCCC=C=C[C]1CC1 + [H] (hydrogen atom)	4.242
C-C	[CH3] (methyl radical) + [CH2]CC=C=CC1CC1	3.891
C-C	[CH]=C=CCCC + [CH]1CC1	3.857
C-H	CCCC=C=[C]C1CC1 + [H] (hydrogen atom)	3.822
C-H	CC[CH]C=C=CC1CC1 + [H] (hydrogen atom)	3.757
C-H	CCC[C]=C=CC1CC1 + [H] (hydrogen atom)	3.736
C-C	[CH2]CC + [CH]=C=CC1CC1	3.345
C-C	[CH2]C (ethyl radical) + [CH2]C=C=CC1CC1	3.303

COC(=O)c1cccc(C(=O)CC#N)c1:

bond	radicals formed	bond dissociation enthalpy (eV)
C-H	COC(=O)c1[c]ccc(C(=O)CC#N)c1 + [H] (hydrogen atom)	4.952
C-H	COC(=O)c1c[c]cc(C(=O)CC#N)c1 + [H] (hydrogen atom)	4.917
C-H	COC(=O)c1[c]c(C(=O)CC#N)ccc1 + [H] (hydrogen atom)	4.897
C-H	COC(=O)c1cc[c]c(C(=O)CC#N)c1 + [H] (hydrogen atom)	4.877
C-C	[CH2]C(=O)c1cccc(C(=O)OC)c1 + [C]#N	4.841
C-C	CO[C]=O + N#CCC(=O)c1c[c]ccc1	4.672
C-O	C[O] (methoxy radical) + N#CCC(=O)c1cccc([C]=O)c1	4.407
C-C	COC(=O)c1c[c]ccc1 + N#CC[C]=O	4.328
C-H	[CH2]OC(=O)c1cccc(C(=O)CC#N)c1 + [H] (hydrogen atom)	4.317
C-H	COC(=O)c1cccc(C(=O)[CH]C#N)c1 + [H] (hydrogen atom)	3.914
C-O	[CH3] (methyl radical) + N#CCC(=O)c1cccc(C([O])=O)c1	3.858
C-C	COC(=O)c1cccc([C]=O)c1 + [CH2]C#N	3.239

CC(=O)c1coc(O)n1:

bond	radicals formed	bond dissociation enthalpy (eV)
C-H	CC(=O)c1[c]oc(O)n1 + [H] (hydrogen atom)	5.340
C-O	CC(=O)c1co[c]n1 + [OH] (hydroxyl radical)	5.290
C-C	C[C]=O (acetyl radical) + Oc1n[c]co1	4.564
C-H	[CH2]C(=O)c1coc(O)n1 + [H] (hydrogen atom)	4.151
C-C	[CH3] (methyl radical) + O=[C]c1coc(O)n1	3.797
O-H	CC(=O)c1coc([O])n1 + [H] (hydrogen atom)	3.433

CC(=O)OCC=NCC=O:

bond	radicals formed	bond dissociation enthalpy (eV)
C-O	C[C]=O (acetyl radical) + [O]CC=NCC=O	4.335
C-H	[CH2]C(=O)OCC=NCC=O + [H] (hydrogen atom)	4.278
C-H	CC(=O)OC[C]=NCC=O + [H] (hydrogen atom)	4.225
C-C	[CH3] (methyl radical) + O=[C]OCC=NCC=O	4.141
C-H	CC(=O)OCC=NC[C]=O + [H] (hydrogen atom)	3.916
C-C	[CH2]OC(C)=O + [CH]=NCC=O	3.853
C-H	CC(=O)O[CH]C=NCC=O + [H] (hydrogen atom)	3.724
C-H	CC(=O)OCC=N[CH]C=O + [H] (hydrogen atom)	3.506
C-O	CC([O])=O + [CH2]C=NCC=O	3.285
C-C	[CH2]N=CCOC(C)=O + [CH]=O (formyl radical)	3.047
C-N	CC(=O)OCC=[N] + [CH2]C=O	2.930

CS(=O)(=O)c1nc(Br)cc([N+](=O)[O-])n1:

bond	radicals formed	bond dissociation enthalpy (eV)
C-H	CS(=O)(=O)c1nc(Br)[c]c([N+](=O)[O-])n1 + [H] (hydrogen atom)	5.131
C-H	[CH2]S(=O)(=O)c1nc(Br)cc([N+](=O)[O-])n1 + [H] (hydrogen atom)	4.561
C-Br	CS(=O)(=O)c1n[c]cc([N+](=O)[O-])n1 + [Br] (bromine atom)	3.350
C-S	[CH3] (methyl radical) + O=[N+]([O-])c1cc(Br)nc([S](=O)=O)n1	3.288
C-S	C[S](=O)=O + O=[N+]([O-])c1cc(Br)n[c]n1	3.187
C-N	CS(=O)(=O)c1n[c]cc(Br)n1 + O=[N+][O-]	2.711

CN(C)C1CCc2c(Cl)cccc2C1:

bond	radicals formed	bond dissociation enthalpy (eV)
C-H	CN(C)C1CCc2c(Cl)[c]ccc2C1 + [H] (hydrogen atom)	4.957
C-H	CN(C)C1CCc2c(Cl)c[c]cc2C1 + [H] (hydrogen atom)	4.896
C-H	CN(C)C1CCc2c([c]ccc2Cl)C1 + [H] (hydrogen atom)	4.892
C-H	CN(C)C1[CH]Cc2c(Cl)cccc2C1 + [H] (hydrogen atom)	4.276
C-Cl	CN(C)C1CCc2[c]cccc2C1 + [Cl] (chlorine atom)	4.229
C-H	CN(C)[C]1CCc2c(Cl)cccc2C1 + [H] (hydrogen atom)	3.996
C-H	[CH2]N(C)C1CCc2c(Cl)cccc2C1 + [H] (hydrogen atom)	3.975
C-H	CN(C)C1[CH]c2cccc(Cl)c2CC1 + [H] (hydrogen atom)	3.760
C-H	CN(C)C1C[CH]c2c(Cl)cccc2C1 + [H] (hydrogen atom)	3.734
C-N	C[N]C + Clc1cccc2c1CC[CH]C2	3.378
C-N	[CH3] (methyl radical) + C[N]C1CCc2c(Cl)cccc2C1	3.329

CC(=O)Oc1ccc(-c2ccc(Cl)cc2)s1:

bond	radicals formed	bond dissociation enthalpy (eV)
C-C	CC(=O)Oc1cc[c]s1 + Clc1cc[c]cc1	5.371
C-H	CC(=O)Oc1[c]cc(-c2ccc(Cl)cc2)s1 + [H] (hydrogen atom)	5.041
C-H	CC(=O)Oc1c[c]c(-c2ccc(Cl)cc2)s1 + [H] (hydrogen atom)	4.975
C-H	CC(=O)Oc1ccc(-c2c[c]c(Cl)cc2)s1 + [H] (hydrogen atom)	4.962
C-H	CC(=O)Oc1ccc(-c2[c]cc(Cl)cc2)s1 + [H] (hydrogen atom)	4.892
C-O	CC([O])=O + Clc1ccc(-c2cc[c]s2)cc1	4.325
C-H	[CH2]C(=O)Oc1ccc(-c2ccc(Cl)cc2)s1 + [H] (hydrogen atom)	4.252
C-Cl	CC(=O)Oc1ccc(-c2cc[c]cc2)s1 + [Cl] (chlorine atom)	4.216
C-C	[CH3] (methyl radical) + O=[C]Oc1ccc(-c2ccc(Cl)cc2)s1	4.060
C-O	C[C]=O (acetyl radical) + [O]c1ccc(-c2ccc(Cl)cc2)s1	2.446

CC(C)C1C(=O)NC(=O)C1N(C)C:

bond	radicals formed	bond dissociation enthalpy (eV)
N-H	CC(C)C1C(=O)[N]C(=O)C1N(C)C + [H] (hydrogen atom)	4.580
C-H	[CH2]C(C)C1C(=O)NC(=O)C1N(C)C + [H] (hydrogen atom)	4.404
C-H	C[C](C)C1C(=O)NC(=O)C1N(C)C + [H] (hydrogen atom)	4.213
C-H	[CH2]N(C)C1C(=O)NC(=O)C1C(C)C + [H] (hydrogen atom)	4.037
C-H	CC(C)[C]1C(=O)NC(=O)C1N(C)C + [H] (hydrogen atom)	3.942
C-C	[CH3] (methyl radical) + C[CH]C1C(=O)NC(=O)C1N(C)C	3.850
C-C	C[CH]C (isopropyl radical) + CN(C)C1[CH]C(=O)NC1=O	3.633
C-H	CC(C)C1[C](N(C)C)C(=O)NC1=O + [H] (hydrogen atom)	3.452
C-N	C[N]C1C(=O)NC(=O)C1C(C)C + [CH3] (methyl radical)	3.364
C-N	CC(C)C1[CH]C(=O)NC1=O + C[N]C	3.160